Effects of one substituent, computed (isolated molecules, 298.15 K, machine-learned potential, ±2 kJ/mol):

Bond dissociation enthalpy:

substituent: molecule; product; bond dissociation enthalpy (kJ/mol)
acetyl: CC(=O)c1cccc2ccc(CN)cc12; CC(=O)c1cccc2ccc(CN)[c]c12 + [H]; 466
aminomethyl: NCc1ccc2cccc(CN)c2c1; NCc1[c]c2c(CN)cccc2cc1 + [H]; 466
methoxycarbonyl: COC(=O)c1cccc2ccc(CN)cc12; COC(=O)c1cccc2ccc(CN)[c]c12 + [H]; 469
cyclopropyl: NCc1ccc2cccc(C3CC3)c2c1; NCc1[c]c2c(C3CC3)cccc2cc1 + [H]; 471
methoxy: COc1cccc2ccc(CN)cc12; COc1cccc2ccc(CN)[c]c12 + [H]; 476

Deprotonation enthalpy:

substituent: molecule; product; deprotonation enthalpy (kJ/mol)
2-thienyl: CC(=O)COC(=O)OCc1cccs1; CC(=O)[CH-]OC(=O)OCc1cccs1; 1487
trimethylsilyl: CC(=O)COC(=O)OC[Si](C)(C)C; CC(=O)[CH-]OC(=O)OC[Si](C)(C)C; 1487
4-methylphenyl: CC(=O)COC(=O)OCc1ccc(C)cc1; CC(=O)[CH-]OC(=O)OCc1ccc(C)cc1; 1491
H: COC(=O)OCC(C)=O; COC(=O)O[CH-]C(C)=O; 1505
methyl: CCOC(=O)OCC(C)=O; CCOC(=O)O[CH-]C(C)=O; 1507